## Proton affinities of N#CCC1CCSC1 (calculated, gas phase, 298.15 K, from a machine-learned potential, ±0.5 kcal/mol)

ion formed: atom, proton affinity (kcal/mol)
- N#CCC1CC[SH+]C1: S, 201.4
- [NH+]#CCC1CCSC1: N, 190.6